Distorted molecules: calculated positions (pm), displacements from the relaxed shape (pm), forces (nN, ±0.014) and work on the way back, half of force times distance (zJ); atoms in the order of the SMILES, hydrogens last

# C#CCC(CCl)(OC)OC

{"atoms": ["C", "C", "C", "C", "C", "Cl", "O", "C", "O", "C", "H", "H", "H", "H", "H", "H", "H", "H", "H", "H", "H"],
 "positions": [[229.9, -245.9, -48.8], [173.5, -160.5, 14.8], [103.7, -57.4, 90.6], [-21.5, -5.3, 19.6], [-125.6, -115.1, -1.0], [-191.0, -175.5, 152.6], [-64.9, 99.7, 101.4], [-188.1, 159.2, 63.2], [4.4, 41.4, -125.3], [106.7, 132.2, -127.0], [279.6, -321.3, -104.4], [72.6, -96.4, 187.5], [169.6, 27.1, 110.0], [-208.3, -77.2, -60.2], [-79.2, -198.5, -52.8], [-197.6, 249.5, 122.6], [-272.0, 93.1, 85.4], [-188.2, 184.9, -42.7], [95.6, 214.0, -55.9], [98.4, 170.6, -228.2], [204.4, 85.3, -114.5]],
 "displacements": [[0.0, 0.0, 0.0], [0.0, 0.0, 0.0], [0.0, 0.0, 0.0], [0.0, 0.0, 0.0], [0.0, 0.0, 0.0], [0.0, 0.0, 0.0], [0.0, 0.0, 0.0], [0.0, 0.0, 0.0], [2.3, 4.2, -13.2], [0.0, 0.0, 0.0], [0.0, 0.0, 0.0], [0.0, 0.0, 0.0], [0.0, 0.0, 0.0], [0.0, 0.0, 0.0], [0.0, 0.0, 0.0], [0.0, 0.0, 0.0], [0.0, 0.0, 0.0], [0.0, 0.0, 0.0], [0.0, 0.0, 0.0], [0.0, 0.0, 0.0], [0.0, 0.0, 0.0]],
 "forces": [[-0.054, 0.056, 0.047], [0.069, -0.077, -0.048], [0.069, 0.231, -0.575], [-0.23, 0.658, -1.97], [0.217, 0.331, -0.506], [0.04, 0.04, 0.016], [0.417, -0.427, -1.025], [-0.151, 0.068, -0.049], [-2.745, -3.277, 5.666], [1.561, 1.598, -1.665], [0.018, -0.008, -0.009], [-0.11, 0.036, -0.063], [0.025, 0.014, 0.005], [-0.009, -0.033, 0.002], [-0.019, 0.032, -0.001], [0.009, -0.002, 0.009], [0.015, 0.004, 0.009], [0.046, -0.023, 0.027], [-0.169, 0.02, 0.162], [0.828, 0.752, -0.093], [0.173, 0.01, 0.061]],
 "work": [[0.0], [0.0], [0.0], [0.0], [0.0], [0.0], [0.0], [0.0], [47.0], [0.0], [0.0], [0.0], [0.0], [0.0], [0.0], [0.0], [0.0], [0.0], [0.0], [0.0], [0.0]]}

Sum of the work: 47 zJ. Energy above the relaxed shape: 52 zJ

# C[C@H]1C=C[C@@H](C2CCC2)C=C1

{"atoms": ["C", "C", "C", "C", "C", "C", "C", "C", "C", "C", "C", "H", "H", "H", "H", "H", "H", "H", "H", "H", "H", "H", "H", "H", "H", "H", "H"],
 "positions": [[-149.6, 300.1, -43.2], [-80.3, 242.1, 59.7], [-144.4, 133.9, 125.4], [-84.1, 1.2, 136.5], [68.3, -13.1, 73.0], [33.6, -132.1, -38.1], [169.5, -180.4, -103.5], [85.1, -313.4, -109.3], [-13.8, -261.2, -14.6], [111.2, 114.7, 20.5], [72.3, 222.9, 21.4], [-116.8, 400.0, -77.6], [-195.8, 231.1, -121.9], [-267.2, 326.0, 1.9], [-74.7, 321.9, 152.0], [-228.4, 153.7, 178.0], [-125.8, -78.8, 194.1], [113.0, -70.8, 142.5], [-19.9, -71.7, -113.9], [233.6, -194.9, -16.3], [207.3, -141.8, -201.8], [144.6, -415.9, -84.7], [35.5, -318.5, -204.0], [-114.9, -289.6, -19.5], [27.8, -296.3, 82.9], [216.7, 90.2, -25.5], [118.0, 312.0, -29.2]],
 "displacements": [[14.0, -6.7, -1.2], [-4.9, -8.6, -10.5], [-5.5, 4.5, -6.0], [-0.7, -7.0, 4.7], [18.2, 9.9, 1.8], [-2.2, -5.3, 1.7], [6.0, 9.3, -3.4], [-2.1, 10.2, -0.1], [-2.8, 8.2, -11.7], [-7.0, 14.5, 0.8], [9.9, 1.6, 2.3], [2.9, 2.9, 6.9], [-21.5, -2.0, -0.5], [-4.2, -5.5, 6.5], [-6.8, -6.4, 4.7], [8.5, 10.5, 2.2], [11.2, -4.0, 17.6], [-0.8, -2.0, -5.6], [7.2, 14.3, 5.4], [-9.1, -0.2, 8.8], [3.6, 5.1, -10.2], [3.1, -0.8, 1.7], [-2.8, 16.0, 1.8], [1.7, 3.6, -6.3], [5.8, -0.8, -14.9], [-1.2, 2.9, -4.7], [0.3, 6.8, -7.2]],
 "forces": [[-12.839, 4.596, -5.387], [8.843, 3.614, 8.64], [5.862, -12.015, 0.279], [1.621, 8.709, -1.963], [-14.157, -3.211, -1.959], [4.92, 13.881, -3.325], [-3.071, -2.586, 0.633], [4.482, -4.94, -2.802], [0.832, -5.444, 6.575], [17.967, -26.734, -2.309], [-13.759, 25.189, -0.967], [0.112, -1.408, -0.382], [2.663, 1.243, 0.705], [4.657, -0.395, -1.392], [-0.157, -1.867, -3.2], [-4.545, 0.76, 2.023], [-0.411, -0.317, 0.236], [4.339, -1.389, 3.945], [-0.304, -1.084, 0.213], [1.372, 0.732, -1.077], [-0.109, -0.276, 2.274], [-2.591, 3.579, -1.112], [0.244, -0.735, -1.497], [-1.949, -0.175, -0.351], [-1.185, 0.479, 0.054], [-2.272, 1.425, 0.981], [-0.569, -1.628, 1.17]],
 "work": [[102.0], [83.0], [44.0], [36.0], [146.0], [45.0], [22.0], [30.0], [62.0], [258.0], [49.0], [3.0], [30.0], [13.0], [1.0], [13.0], [0.0], [11.0], [8.0], [11.0], [12.0], [6.0], [8.0], [1.0], [4.0], [-1.0], [10.0]]}

Sum of the work: 1007 zJ. Energy above the relaxed shape: 999 zJ

# O=[N+]([O-])/N=C\C=C\[C@@H]1CO1

{"atoms": ["O", "N", "O", "N", "C", "C", "C", "C", "C", "O", "H", "H", "H", "H", "H", "H"],
 "positions": [[280.1, -188.6, -147.8], [268.6, -194.0, -27.2], [244.1, -291.5, 40.3], [294.9, -72.6, 44.4], [189.7, -1.1, 60.5], [56.5, -20.3, 21.1], [-44.2, 58.1, 37.4], [-182.3, 36.6, -7.8], [-265.4, 150.6, -48.4], [-284.0, 88.8, 78.5], [206.7, 91.4, 114.5], [35.2, -122.8, -35.9], [-25.0, 150.9, 90.2], [-204.7, -60.6, -49.9], [-223.3, 250.3, -45.1], [-344.8, 134.1, -119.9]],
 "displacements": [[0.0, 0.0, 0.0], [0.0, 0.0, 0.0], [0.0, 0.0, 0.0], [0.0, 0.0, 0.0], [0.0, 0.0, 0.0], [1.8, 9.3, 5.2], [0.0, 0.0, 0.0], [0.0, 0.0, 0.0], [0.0, 0.0, 0.0], [0.0, 0.0, 0.0], [0.0, 0.0, 0.0], [0.0, 0.0, 0.0], [0.0, 0.0, 0.0], [0.0, 0.0, 0.0], [0.0, 0.0, 0.0], [0.0, 0.0, 0.0]],
 "forces": [[0.021, 0.016, 0.0], [-0.082, -0.112, -0.104], [0.009, -0.004, 0.024], [-0.374, -0.119, -0.117], [2.085, 2.002, 1.515], [0.098, -9.642, -4.884], [-2.814, 4.236, 1.486], [0.099, -0.234, -0.054], [0.005, -0.015, 0.008], [0.096, -0.006, -0.026], [0.509, 0.104, 0.16], [0.75, 3.434, 1.913], [-0.456, 0.361, 0.066], [0.018, -0.029, -0.003], [0.008, 0.011, 0.008], [0.026, 0.0, 0.01]],
 "work": [[0.0], [0.0], [0.0], [0.0], [0.0], [57.0], [0.0], [0.0], [0.0], [0.0], [0.0], [0.0], [0.0], [0.0], [0.0], [0.0]]}

Sum of the work: 57 zJ. Energy above the relaxed shape: 61 zJ

# ClCCCCCl

{"atoms": ["Cl", "C", "C", "C", "C", "Cl", "H", "H", "H", "H", "H", "H", "H", "H"],
 "positions": [[-182.1, -74.9, 164.7], [-32.1, 18.6, 154.5], [-15.5, 75.1, 15.9], [-37.7, 10.6, -101.4], [69.3, -101.8, -116.5], [230.3, -28.1, -33.0], [-52.2, 93.0, 238.3], [51.9, -57.7, 179.5], [49.5, 161.0, 35.6], [-127.1, 156.6, 9.4], [-121.5, -47.6, -134.5], [-23.9, 65.7, -179.2], [71.3, -171.0, -8.5], [79.8, -150.1, -179.2]],
 "displacements": [[0.5, 11.3, 4.6], [7.5, -3.0, 0.8], [16.7, -22.3, -6.9], [-11.2, 1.3, -0.1], [-11.8, -4.6, -18.5], [-14.1, -1.8, 44.0], [-3.4, 3.6, 0.4], [4.5, -16.0, 10.6], [-7.8, 1.2, 8.1], [-9.0, -7.5, -5.7], [0.3, -5.0, -20.9], [-11.8, -6.5, 9.8], [4.3, -4.1, 7.5], [-4.3, 2.9, 11.9]],
 "forces": [[-1.179, -1.263, -0.059], [0.988, -2.439, 2.034], [-8.536, 12.036, 10.142], [3.66, -12.52, -3.295], [-3.135, 21.106, 40.39], [0.162, -0.675, -2.976], [1.823, -1.037, -2.365], [-2.073, 2.533, -0.214], [1.063, -1.019, -2.208], [4.164, -2.952, 0.88], [-2.441, 0.126, 2.006], [1.534, 6.518, -7.393], [-2.001, 2.009, -5.731], [5.974, -22.426, -31.208]],
 "work": [[8.0], [-8.0], [240.0], [28.0], [404.0], [66.0], [5.0], [26.0], [14.0], [10.0], [22.0], [66.0], [30.0], [231.0]]}

Sum of the work: 1142 zJ. Energy above the relaxed shape: 1073 zJ

# C#CCCC(=O)C[C@@H](O)B(O)O

{"atoms": ["C", "C", "C", "C", "C", "O", "C", "C", "O", "B", "O", "O", "H", "H", "H", "H", "H", "H", "H", "H", "H", "H", "H"],
 "positions": [[103.8, -477.7, 149.1], [119.4, -354.4, 113.7], [121.2, -226.4, 42.4], [-1.0, -158.2, 48.3], [4.3, -5.9, -1.9], [110.6, 45.8, -45.0], [-138.7, 60.9, 9.0], [-95.8, 214.9, -12.2], [-43.8, 283.6, 120.0], [-16.7, 258.7, -142.1], [94.2, 343.2, -99.9], [-32.1, 190.5, -272.4], [87.6, -563.3, 177.5], [234.2, -170.7, 108.0], [171.2, -239.5, -64.1], [-49.6, -152.2, 155.2], [-89.9, -206.8, 17.5], [-204.6, 31.3, 75.1], [-185.5, 23.4, -92.9], [-206.9, 251.4, -52.6], [-129.3, 262.6, 169.4], [77.7, 371.5, -37.8], [3.9, 243.5, -315.4]],
 "displacements": [[-7.2, -6.5, 2.0], [-1.5, 6.6, 14.4], [-7.3, 0.3, 0.0], [2.8, -5.7, -8.7], [3.8, 7.5, -1.1], [7.5, 10.0, -2.3], [-8.6, -1.8, 16.0], [11.4, 2.7, 7.9], [7.7, 16.8, 19.6], [-9.2, 9.9, -3.7], [1.8, 4.4, 20.9], [3.3, -8.3, -10.3], [-15.8, 5.1, -11.4], [26.5, -0.8, 16.8], [15.6, -6.8, -1.1], [-17.9, -8.1, -7.1], [-4.8, 1.0, 8.3], [-12.9, -6.9, -4.9], [-1.6, -2.5, 2.1], [-3.4, -8.6, -11.5], [-9.9, -6.3, 1.4], [-21.5, 9.2, -9.9], [-24.8, 15.5, 11.8]],
 "forces": [[3.593, 23.663, -7.32], [-1.846, -10.624, 1.426], [12.459, -2.582, 0.754], [-4.625, 7.729, 3.877], [2.017, -2.924, 0.682], [-6.33, -2.281, 2.222], [10.212, 3.872, -11.759], [-7.041, 0.568, -0.058], [-5.806, -3.624, -3.505], [5.229, -3.23, 1.839], [9.014, -24.71, -55.288], [-13.888, -15.912, 23.398], [-2.283, -13.464, 4.75], [-5.792, -1.325, -3.06], [-2.17, 0.405, 3.278], [2.734, 0.56, -1.678], [-0.877, -1.348, -2.91], [-4.323, -1.801, 6.514], [1.3, 1.609, 2.549], [3.316, 0.5, 2.706], [3.207, 1.411, -0.427], [-12.978, 23.164, 51.576], [14.876, 20.344, -19.566]],
 "work": [[97.0], [23.0], [46.0], [45.0], [8.0], [38.0], [141.0], [40.0], [87.0], [43.0], [624.0], [77.0], [43.0], [102.0], [20.0], [21.0], [11.0], [-18.0], [0.0], [23.0], [21.0], [9.0], [142.0]]}

Sum of the work: 1645 zJ. Energy above the relaxed shape: 1747 zJ

# CC(=N)N

{"atoms": ["C", "C", "N", "N", "H", "H", "H", "H", "H", "H"],
 "positions": [[36.1, 48.6, 93.0], [10.8, -22.5, -36.8], [88.0, -102.4, -95.5], [-116.0, 9.6, -89.6], [137.2, 22.1, 128.1], [-30.5, 23.5, 169.5], [36.3, 154.6, 73.4], [169.7, -114.2, -49.6], [-186.0, 34.5, -26.1], [-143.0, -52.7, -161.5]],
 "displacements": [[-3.6, -0.2, 1.1], [2.7, 1.3, -0.7], [3.8, 3.1, 2.4], [-1.6, 0.9, 0.8], [-1.6, -0.1, 0.6], [2.5, 0.3, 0.5], [1.2, -1.8, -2.7], [-3.0, 0.1, -0.3], [0.5, -3.0, 0.8], [1.6, 0.5, 2.2]],
 "forces": [[3.696, -0.016, -1.603], [-3.023, 1.059, 1.296], [-4.539, -0.172, -4.022], [3.751, -0.484, -0.701], [-0.597, 0.219, -0.135], [-2.026, -0.493, 1.567], [-0.312, 0.66, 0.267], [5.105, -0.54, 2.903], [-1.413, 0.484, 1.42], [-0.638, -0.716, -0.988]],
 "work": [[8.0], [4.0], [14.0], [3.0], [0.0], [2.0], [1.0], [8.0], [1.0], [2.0]]}

Sum of the work: 42 zJ. Energy above the relaxed shape: 41 zJ